Geometry and vibrations of CCOc1nn(C(F)(F)F)c2c1CCC2, C9H11F3N2O (calculated, gas phase, Å, at the energy minimum)

26
C9H11F3N2O
H 1.3441 3.3012 2.8351
F -2.8315 0.8397 -2.3795
C 1.3443 -2.7898 -0.6368
H 1.4113 -3.8426 -0.3717
C 0.4479 -0.7498 0.1337
C -0.0376 0.5455 0.4530
C 1.3279 -1.8619 0.6111
C -0.2675 2.5557 1.6268
C -1.7021 0.1728 -2.5317
O 0.3526 1.2675 1.5059
F -0.9231 0.8840 -3.3506
H 0.2566 -2.5456 -2.5451
C 0.0737 -2.4778 -1.4749
H -0.7525 -3.1504 -1.2373
H 2.3306 -1.5407 0.8867
C 0.2634 3.1869 2.8872
H -1.3490 2.4233 1.6591
H 0.8947 -2.3625 1.4790
H 0.0202 2.5746 3.7532
N -0.9363 0.9697 -0.4163
C -0.2230 -1.0972 -0.9926
F -1.9561 -0.9884 -3.1321
H 2.2187 -2.5437 -1.2379
N -1.0944 -0.0869 -1.2873
H -0.1831 4.1707 3.0219
H -0.0299 3.1455 0.7412

Vibrational wavenumbers, cm⁻¹: 37, 51, 77, 90, 101, 148, 157, 179, 234, 257, 289, 313, 341, 371, 407, 460, 536, 573, 593, 622, 650, 712, 729, 747, 768, 820, 850, 874, 905, 912, 948, 1012, 1060, 1068, 1105, 1140, 1161, 1167, 1188, 1210, 1218, 1229, 1244, 1275, 1306, 1313, 1330, 1340, 1379, 1397, 1427, 1441, 1490, 1495, 1498, 1508, 1516, 1527, 1537, 1564, 1647, 3046, 3051, 3052, 3054, 3066, 3097, 3101, 3109, 3125, 3133, 3139
Zero-point energy: 529 kJ/mol
Entropy at 298.15 K (vibrations below 60 cm^-1 counted as 60): 492.0 J/(mol K)
Rotational constants (GHz): 0.757, 0.468, 0.308